## Computed vibrations (isolated molecules, harmonic)

### C[C@@H](CCN)OC(=O)CCN, C7H16N2O2

Harmonic vibrations (cm^-1): 22, 43, 47, 82, 133, 149, 170, 210, 236, 252, 274, 306, 318, 380, 417, 441, 506, 533, 595, 681, 796, 847, 869, 875, 881, 903, 919, 973, 986, 1009, 1077, 1091, 1111, 1126, 1143, 1170, 1178, 1208, 1239, 1254, 1270, 1336, 1356, 1360, 1385, 1412, 1417, 1423, 1432, 1437, 1455, 1473, 1498, 1507, 1509, 1517, 1657, 1667, 1778, 3005, 3008, 3040, 3045, 3056, 3083, 3087, 3091, 3102, 3107, 3127, 3136, 3506, 3510, 3590, 3597
Zero-point energy: 631 kJ/mol
Entropy at 298.15 K (vibrations below 60 cm^-1 counted as 60): 477.3 J/(mol K)
Rotational constants (GHz): 1.908, 0.542, 0.482

### CC(=O)C/N=C/CC(=O)O, C6H9NO3

Harmonic vibrations (cm^-1): 27, 40, 49, 88, 159, 173, 214, 285, 354, 380, 445, 515, 533, 564, 594, 747, 799, 843, 860, 886, 900, 989, 1018, 1031, 1088, 1125, 1233, 1239, 1263, 1284, 1336, 1366, 1400, 1405, 1439, 1465, 1471, 1482, 1509, 1731, 1782, 1833, 3026, 3041, 3049, 3057, 3082, 3095, 3118, 3169, 3325
Zero-point energy: 394 kJ/mol
Entropy at 298.15 K (vibrations below 60 cm^-1 counted as 60): 432.8 J/(mol K)
Rotational constants (GHz): 3.176, 0.601, 0.532

### CC(=O)C/N=C\CC(=O)O, C6H9NO3

Harmonic vibrations (cm^-1): 48, 89, 100, 134, 141, 155, 248, 253, 372, 432, 461, 471, 553, 626, 648, 722, 792, 797, 858, 896, 926, 971, 988, 1047, 1080, 1094, 1182, 1210, 1247, 1285, 1302, 1368, 1403, 1409, 1422, 1470, 1472, 1484, 1490, 1716, 1771, 1838, 2993, 3046, 3075, 3096, 3111, 3117, 3137, 3170, 3579
Zero-point energy: 397 kJ/mol
Entropy at 298.15 K (vibrations below 60 cm^-1 counted as 60): 420.9 J/(mol K)
Rotational constants (GHz): 2.603, 0.795, 0.665